## Computed enthalpies of isomers (isolated molecules, 298.15 K, ±1 kJ/mol)

### C16H17N

isomer,enthalpy above the lowest of these (kJ/mol)
NCc1cccc(/C=C/Cc2ccccc2)c1,0.0
NCc1cccc(/C=C\Cc2ccccc2)c1,5.8

### C9H10ClNO3

isomer,enthalpy above the lowest of these (kJ/mol)
C#C[C@@]1(Cl)C[C@@H](/C=N\O)[C@@H]1C(=O)OC,4.0
C#C[C@@]1(Cl)C[C@H](/C=N/O)[C@@H]1C(=O)OC,5.8
C#C[C@@]1(Cl)C[C@@H](/C=N/O)[C@@H]1C(=O)OC,0.0
C#C[C@@]1(Cl)C[C@@H](/C=N/O)[C@H]1C(=O)OC,6.6

### C6H10O3S

isomer,enthalpy above the lowest of these (kJ/mol)
C/C(=C/[S@@](C)=O)CC(=O)O,0.0
C/C(=C\[S@@](C)=O)CC(=O)O,9.8

### C9H14O3

isomer,enthalpy above the lowest of these (kJ/mol)
CCC/C=C/C(=O)COC(C)=O,0.0
CCC/C=C\C(=O)COC(C)=O,8.4